Binding of pairs of molecules (computed, gas phase, best geometry found, against the relaxed molecules far apart, machine-learned potential, ±0.1 kcal/mol):

pair: interaction energy (kcal/mol), closest contact
C1CCCC1 with O=CC=O: -2.4, H···H 2.60 Å
CS/C=C/CO with COC: -7.4, H···O 1.85 Å
CC(C)CC=N with C#N: -7.5, N···H 2.08 Å
CN(C)C(Cl)Cl with O=c1cc[nH]c(=O)[nH]1: -11.0, N···H 1.97 Å

21
C1CCCC1 and O=CC=O, interaction energy -2.4 kcal/mol
C 0.51 1.62 -1.46
C 1.33 0.32 -1.62
C 0.72 -0.64 -0.61
C -0.77 -0.34 -0.73
C -0.81 1.19 -0.78
H 0.34 2.09 -2.42
H 1.04 2.34 -0.84
H 2.40 0.48 -1.46
H 1.21 -0.09 -2.62
H 0.96 -1.69 -0.80
H 1.06 -0.39 0.40
H -1.39 -0.76 0.06
H -1.14 -0.76 -1.67
H -0.85 1.59 0.23
H -1.69 1.57 -1.31
O -0.16 0.59 2.83
C -0.81 -0.41 2.67
C -0.16 -1.77 2.54
O -0.81 -2.76 2.36
H -1.91 -0.41 2.59
H 0.94 -1.77 2.64

23
CS/C=C/CO and COC, interaction energy -7.4 kcal/mol
C -2.88 -0.14 2.57
S -2.72 0.65 0.96
C -1.58 -0.44 0.21
C -1.58 -0.70 -1.10
C -0.51 -1.51 -1.78
O 0.52 -1.93 -0.93
H -3.36 -1.12 2.48
H -3.50 0.51 3.18
H -1.90 -0.25 3.04
H -0.80 -0.84 0.84
H -2.37 -0.31 -1.73
H -0.96 -2.41 -2.21
H -0.12 -0.93 -2.63
H 0.99 -1.13 -0.64
C 3.23 0.54 -0.59
O 1.86 0.47 -0.27
C 1.33 1.73 0.09
H 3.56 -0.46 -0.85
H 3.40 1.21 -1.44
H 3.81 0.90 0.26
H 0.28 1.60 0.30
H 1.45 2.44 -0.74
H 1.84 2.12 0.97

20
CC(C)CC=N and C#N, interaction energy -7.5 kcal/mol
C 0.31 0.06 1.52
C -0.76 -0.65 0.70
C -0.59 -2.16 0.79
C -0.70 -0.22 -0.77
C -1.06 1.22 -0.95
N -0.22 2.09 -1.36
H 0.19 1.15 1.48
H 0.26 -0.24 2.56
H 1.30 -0.18 1.14
H -1.74 -0.39 1.09
H -1.36 -2.68 0.23
H 0.38 -2.46 0.39
H -0.64 -2.50 1.83
H 0.29 -0.40 -1.18
H -1.41 -0.82 -1.35
H -2.08 1.50 -0.68
H -0.64 3.01 -1.41
C 2.81 1.24 -1.35
N 3.86 0.79 -1.24
H 1.81 1.64 -1.45